Calculated bonds broken and formed (isolated molecules, 298.15 K, bond dissociation enthalpies in kJ/mol, from a machine-learned potential, ±2 kJ/mol)

OC(O)(Br)CCCl + N (ammonia) → NC(O)(O)CCCl + Br (hydrogen bromide); broken C-Br in OC(O)(Br)CCCl 289.1, N-H in N (ammonia) 448.6; formed C-N in NC(O)(O)CCCl 380.0, Br-H in Br (hydrogen bromide) 364.7; ΔH 737.7 - 744.7 = -7.0 kJ/mol

OC(O)(CC1CC1)C1CC1 + C (methane) → CC(O)(O)CC1CC1 + C1CC1 (cyclopropane); broken C-C in OC(O)(CC1CC1)C1CC1 417.9, C-H in C (methane) 438.0; formed C-C in CC(O)(O)CC1CC1 380.2, C-H in C1CC1 (cyclopropane) 454.7; ΔH 855.9 - 834.9 = 21.0 kJ/mol